# Computed electron affinities of radicals (isolated molecules, 298.15 K, from a machine-learned potential, ±0.02 eV)

radical	anion	electron affinity (eV)
[CH2]C(=O)N1CCCC1=O	[CH2-]C(=O)N1CCCC1=O	1.960
CC(=O)N1CC[CH]C1=O	CC(=O)N1CC[CH-]C1=O	2.048
[CH2]C(=O)c1nc(N)co1	[CH2-]C(=O)c1nc(N)co1	2.149
CC(=O)c1nc([NH])co1	CC(=O)c1nc([NH-])co1	1.875
O=C[CH]C=C[N+](=O)[O-]	O=C[CH-]C=C[N+](=O)[O-]	3.079
[CH2]C(=O)c1cc[nH]c1	[CH2-]C(=O)c1cc[nH]c1	1.710